## Conformers (computed, isolated molecules, atoms numbered as in the SMILES, hydrogens last, from a machine-learned potential, ±0.1 kcal/mol)

### NS(=O)(=O)CN([C@@H]1CCCSC1)S(=O)(=O)[C@@H]1CCOC1

conformer,shape,energy above the lowest (kcal/mol)
1,H21-N1-S2-O3 -170°; N1-S2-C5-N6 -48°; S2-C5-N6-C7 -85°; C5-N6-C7-C8 100°; C5-N6-S13-O14 -163°; N6 on C7 equatorial,0.00
2,H21-N1-S2-O3 2°; N1-S2-C5-N6 175°; S2-C5-N6-C7 -90°; C5-N6-C7-C8 -93°; C5-N6-S13-O14 164°; N6 on C7 equatorial,0.56
3,H21-N1-S2-O3 130°; N1-S2-C5-N6 -176°; S2-C5-N6-C7 89°; C5-N6-C7-C8 -139°; C5-N6-S13-O14 -162°; N6 on C7 equatorial,0.59
4,H21-N1-S2-O3 -1°; N1-S2-C5-N6 -59°; S2-C5-N6-C7 96°; C5-N6-C7-C8 -142°; C5-N6-S13-O14 -31°; N6 on C7 equatorial,0.98
5,H21-N1-S2-O3 143°; N1-S2-C5-N6 160°; S2-C5-N6-C7 86°; C5-N6-C7-C8 48°; C5-N6-S13-O14 -142°; N6 on C7 equatorial,1.33

### NS(=O)(=O)CN(c1ccc(CCO)cc1F)[C@H]1CC[C@H](F)CC1

conformer,shape,energy above the lowest (kcal/mol)
1,H24-N1-S2-O3 -139°; N1-S2-C5-N6 -62°; S2-C5-N6-C7 86°; C5-N6-C7-C8 75°; C9-C10-C11-C12 87°; N6 on C17 equatorial; F21 on C20 equatorial,0.00
2,H24-N1-S2-O3 -129°; N1-S2-C5-N6 178°; S2-C5-N6-C7 121°; C5-N6-C7-C8 -126°; C9-C10-C11-C12 -87°; N6 on C17 equatorial; F21 on C20 equatorial,0.43
3,H24-N1-S2-O3 -129°; N1-S2-C5-N6 180°; S2-C5-N6-C7 80°; C5-N6-C7-C8 76°; C9-C10-C11-C12 -80°; N6 on C17 axial; F21 on C20 axial,0.84
4,H24-N1-S2-O3 -139°; N1-S2-C5-N6 -65°; S2-C5-N6-C7 -94°; C5-N6-C7-C8 113°; C9-C10-C11-C12 90°; N6 on C17 equatorial; F21 on C20 equatorial,1.48
5,H24-N1-S2-O3 -129°; N1-S2-C5-N6 179°; S2-C5-N6-C7 101°; C5-N6-C7-C8 -48°; C9-C10-C11-C12 38°; N6 on C17 equatorial; F21 on C20 equatorial,3.69